Reaction enthalpies from bond strengths, calculated (gas phase, 298.15 K, bond dissociation enthalpies in kcal/mol, from a machine-learned potential, ±0.5 kcal/mol):

Cc1ccncc1C(C)(C)C + C (methane) → CC(C)(C)C (neopentane) + Cc1ccncc1: ΔH -2.1 kcal/mol
  broken: C-C in Cc1ccncc1C(C)(C)C 93.8, C-H in C (methane) 104.7
  formed: C-C in CC(C)(C)C (neopentane) 87.6, C-H in Cc1ccncc1 113.0

Cc1ccncc1C(C)C + O (water) → CO (methanol) + CC(C)c1cccnc1 (3-isopropylpyridine): ΔH 16.8 kcal/mol
  broken: C-C in Cc1ccncc1C(C)C 101.3, O-H in O (water) 118.6
  formed: C-O in CO (methanol) 91.8, C-H in CC(C)c1cccnc1 (3-isopropylpyridine) 111.3

Cc1ccncc1C(F)(F)F + C (methane) → Cc1ccncc1C + FC(F)F (fluoroform): ΔH 3.5 kcal/mol
  broken: C-C in Cc1ccncc1C(F)(F)F 109.5, C-H in C (methane) 104.7
  formed: C-C in Cc1ccncc1C 104.1, C-H in FC(F)F (fluoroform) 106.6

Cc1ccncc1C(N)=O + N (ammonia) → Cc1ccncc1N + NC=O (formamide): ΔH 8.6 kcal/mol
  broken: C-C in Cc1ccncc1C(N)=O 99.7, N-H in N (ammonia) 107.2
  formed: C-N in Cc1ccncc1N 104.5, C-H in NC=O (formamide) 93.8